Bond strengths (calculated, isolated molecules, 298.15 K, from a machine-learned potential, ±1.9 kJ/mol)

C=Cc1csc(S)n1

{"bond": "S-H", "radicals_formed": "C=Cc1csc([S])n1 + [H]", "bond_dissociation_enthalpy_kj_per_mol": 332}
{"bond": "C-S", "radicals_formed": "C=Cc1cs[c]n1 + [SH]", "bond_dissociation_enthalpy_kj_per_mol": 362}
{"bond": "C-H", "radicals_formed": "C=[C]c1csc(S)n1 + [H]", "bond_dissociation_enthalpy_kj_per_mol": 462}
{"bond": "C-H", "radicals_formed": "[CH]=Cc1csc(S)n1 + [H]", "bond_dissociation_enthalpy_kj_per_mol": 471}
{"bond": "C-H", "radicals_formed": "C=Cc1[c]sc(S)n1 + [H]", "bond_dissociation_enthalpy_kj_per_mol": 497}
{"bond": "C-C", "radicals_formed": "[CH]=C + Sc1n[c]cs1", "bond_dissociation_enthalpy_kj_per_mol": 502}

FC(F)Nc1cnns1

{"bond": "C-N", "radicals_formed": "F[CH]F + [NH]c1cnns1", "bond_dissociation_enthalpy_kj_per_mol": 334}
{"bond": "N-H", "radicals_formed": "FC(F)[N]c1cnns1 + [H]", "bond_dissociation_enthalpy_kj_per_mol": 368}
{"bond": "C-H", "radicals_formed": "F[C](F)Nc1cnns1 + [H]", "bond_dissociation_enthalpy_kj_per_mol": 423}
{"bond": "C-N", "radicals_formed": "[NH]C(F)F + [c]1cnns1", "bond_dissociation_enthalpy_kj_per_mol": 444}
{"bond": "C-H", "radicals_formed": "FC(F)Nc1[c]nns1 + [H]", "bond_dissociation_enthalpy_kj_per_mol": 489}
{"bond": "C-F", "radicals_formed": "[F] + F[CH]Nc1cnns1", "bond_dissociation_enthalpy_kj_per_mol": 497}

C#CCCC(=O)F

{"bond": "C-C", "radicals_formed": "C#C[CH2] + [CH2]C(=O)F", "bond_dissociation_enthalpy_kj_per_mol": 313}
{"bond": "C-H", "radicals_formed": "C#C[CH]CC(=O)F + [H]", "bond_dissociation_enthalpy_kj_per_mol": 376}
{"bond": "C-H", "radicals_formed": "C#CC[CH]C(=O)F + [H]", "bond_dissociation_enthalpy_kj_per_mol": 399}
{"bond": "C-C", "radicals_formed": "C#CC[CH2] + O=[C]F", "bond_dissociation_enthalpy_kj_per_mol": 407}
{"bond": "C-F", "radicals_formed": "C#CCC[C]=O + [F]", "bond_dissociation_enthalpy_kj_per_mol": 508}
{"bond": "C-C", "radicals_formed": "[C]#C + [CH2]CC(=O)F", "bond_dissociation_enthalpy_kj_per_mol": 522}
{"bond": "C-H", "radicals_formed": "[C]#CCCC(=O)F + [H]", "bond_dissociation_enthalpy_kj_per_mol": 559}

CC(C#N)S(C)=O

{"bond": "C-S", "radicals_formed": "C[CH]C#N + C[S]=O", "bond_dissociation_enthalpy_kj_per_mol": 183}
{"bond": "C-S", "radicals_formed": "CC(C#N)[S]=O + [CH3]", "bond_dissociation_enthalpy_kj_per_mol": 235}
{"bond": "C-C", "radicals_formed": "[CH3] + CS(=O)[CH]C#N", "bond_dissociation_enthalpy_kj_per_mol": 354}
{"bond": "C-H", "radicals_formed": "C[C](C#N)S(C)=O + [H]", "bond_dissociation_enthalpy_kj_per_mol": 380}
{"bond": "C-H", "radicals_formed": "[CH2]C(C#N)S(C)=O + [H]", "bond_dissociation_enthalpy_kj_per_mol": 424}
{"bond": "C-H", "radicals_formed": "[CH2]S(=O)C(C)C#N + [H]", "bond_dissociation_enthalpy_kj_per_mol": 425}
{"bond": "C-C", "radicals_formed": "C[CH]S(C)=O + [C]#N", "bond_dissociation_enthalpy_kj_per_mol": 486}